Bonds broken and formed (calculated, isolated molecules, 298.15 K, bond dissociation enthalpies in kJ/mol, from a machine-learned potential, ±2 kJ/mol):

CC(=O)Oc1cc(O)[nH]n1 + Cl -> Oc1cc(Cl)n[nH]1 + CC(=O)O
Broken: C-O in CC(=O)Oc1cc(O)[nH]n1 435, Cl-H in Cl 431
Formed: C-Cl in Oc1cc(Cl)n[nH]1 416, O-H in CC(=O)O 457
ΔH = 866 - 873 = -7 kJ/mol

CC(=O)Oc1cc(O)n[nH]1 + N -> CN + O=COc1cc(O)n[nH]1
Broken: C-C in CC(=O)Oc1cc(O)n[nH]1 403, N-H in N 449
Formed: C-N in CN 352, C-H in O=COc1cc(O)n[nH]1 420
ΔH = 852 - 772 = 80 kJ/mol

CC(=O)Oc1cc(OC(C)=O)[nH]n1 + S -> CC(=O)OS + CC(=O)Oc1cc[nH]n1
Broken: O-C in CC(=O)Oc1cc(OC(C)=O)[nH]n1 442, S-H in S 380
Formed: O-S in CC(=O)OS 255, C-H in CC(=O)Oc1cc[nH]n1 500
ΔH = 822 - 755 = 67 kJ/mol

CC(=O)Oc1cc(S)[nH]n1 + CCl -> CS + CC(=O)Oc1cc(Cl)[nH]n1
Broken: S-C in CC(=O)Oc1cc(S)[nH]n1 394, C-Cl in CCl 350
Formed: S-C in CS 311, C-Cl in CC(=O)Oc1cc(Cl)[nH]n1 420
ΔH = 744 - 731 = 13 kJ/mol

CC(=O)Oc1cc([N+](=O)[O-])[nH]n1 + O -> CC(=O)OO + O=[N+]([O-])c1ccn[nH]1
Broken: O-C in CC(=O)Oc1cc([N+](=O)[O-])[nH]n1 437, O-H in O 496
Formed: O-O in CC(=O)OO 192, C-H in O=[N+]([O-])c1ccn[nH]1 495
ΔH = 933 - 687 = 246 kJ/mol

CC(=O)c1cc(C(F)(F)F)n[nH]1 + CCl -> C + CC(=O)c1[nH]nc(C(F)(F)F)c1Cl
Broken: H-C in CC(=O)c1cc(C(F)(F)F)n[nH]1 510, C-Cl in CCl 350
Formed: H-C in C 438, C-Cl in CC(=O)c1[nH]nc(C(F)(F)F)c1Cl 420
ΔH = 860 - 858 = 2 kJ/mol

CC(=O)c1cc(C(N)=O)n[nH]1 + Cl -> NC(=O)c1cc(C(=O)CCl)[nH]n1 + [H][H]
Broken: C-H in CC(=O)c1cc(C(N)=O)n[nH]1 403, Cl-H in Cl 431
Formed: C-Cl in NC(=O)c1cc(C(=O)CCl)[nH]n1 310, H-H in [H][H] 435
ΔH = 834 - 745 = 89 kJ/mol

CC(=O)c1cc(C2CC2)n[nH]1 + OO -> O=C(O)c1cc(C2CC2)n[nH]1 + CO
Broken: C-C in CC(=O)c1cc(C2CC2)n[nH]1 368, O-O in OO 210
Formed: C-O in O=C(O)c1cc(C2CC2)n[nH]1 462, C-O in CO 384
ΔH = 578 - 846 = -268 kJ/mol